## Conformers of CC(C)N(C(=O)O)c1ccncc1, calculated (gas phase, atoms numbered as in the SMILES, hydrogens last, ±0.004 eV)

conformer	shape	ΔE (eV)
1	C1-C2-N4-C5 -139°; C2-N4-C5-O6 5°; N4-C5-O7-H21 -179°; C2-N4-C8-C9 88°	0.000
2	C1-C2-N4-C5 -110°; C2-N4-C5-O6 -3°; N4-C5-O7-H21 179°; C2-N4-C8-C9 87°	0.002
3	C1-C2-N4-C5 62°; C2-N4-C5-O6 4°; N4-C5-O7-H21 178°; C2-N4-C8-C9 46°	0.014
4	C1-C2-N4-C5 -149°; C2-N4-C5-O6 180°; N4-C5-O7-H21 -180°; C2-N4-C8-C9 55°	0.053
5	C1-C2-N4-C5 63°; C2-N4-C5-O6 178°; N4-C5-O7-H21 179°; C2-N4-C8-C9 137°	0.056